## Calculated electron affinities of radicals (isolated molecules, 298.15 K, ±0.5 kcal/mol)

radical	anion	electron affinity (kcal/mol)
[O]C(=O)CCCCCc1ccccc1	O=C([O-])CCCCCc1ccccc1	83.7
O=C(O)[CH]CCCCc1ccccc1	O=C(O)[CH-]CCCCc1ccccc1	43.8
COC(=O)[CH]N(C)C(=O)CF	COC(=O)[CH-]N(C)C(=O)CF	50.5
COC(=O)CN(C)C(=O)[CH]F	COC(=O)CN(C)C(=O)[CH-]F	38.0
CCOC=CC([NH])=O	CCOC=CC([NH-])=O	64.2
COc1cccc([N]C(=O)CCl)c1	COc1cccc([N-]C(=O)CCl)c1	68.4
COc1cccc(NC(=O)[CH]Cl)c1	COc1cccc(NC(=O)[CH-]Cl)c1	49.1
[C]#CC1CCCCC1C=C	[C-]#CC1CCCCC1C=C	70.4
FN1CCC([S])CC1	FN1CCC([S-])CC1	55.6
CSC1[CH]C(=O)N(Br)C1	CSC1[CH-]C(=O)N(Br)C1	55.0
C=CCC=CC=C[NH]	C=CCC=CC=C[NH-]	34.5
[O]N=CN(Cc1ncn[nH]1)c1cc[nH]n1	[O-]N=CN(Cc1ncn[nH]1)c1cc[nH]n1	58.4
ON=CN(CC1=NC=N[N]1)c1cc[nH]n1	ON=CN(Cc1ncn[n-]1)c1cc[nH]n1	81.7
ON=CN(Cc1ncn[nH]1)C1=N[N]C=C1	ON=CN(Cc1ncn[nH]1)c1cc[n-]n1	75.6